**Electron affinities of radicals (calculated, gas phase, 298.15 K, from a machine-learned potential, ±2 kJ/mol)**

radical	anion	electron affinity (kJ/mol)
C=CCCC([NH])c1ccc(F)cc1	C=CCCC([NH-])c1ccc(F)cc1	132.6
CC[C](O)C(=O)COC(C)=O	CC[C-](O)C(=O)COC(C)=O	159.2
CCC([O])C(=O)COC(C)=O	CCC([O-])C(=O)COC(C)=O	254.2
CCC(O)C(=O)[CH]OC(C)=O	CCC(O)C(=O)[CH-]OC(C)=O	224.3
[CH2]C(=O)OCC(=O)C(O)CC	[CH2-]C(=O)OCC(=O)C(O)CC	227.6
O=C([N]CCc1ccccc1)c1cccc(Br)c1	O=C([N-]CCc1ccccc1)c1cccc(Br)c1	313.1
[C]#Cc1cnc(F)nc1	[C-]#Cc1cnc(F)nc1	363.4
[CH2]C(=O)CC(=O)CCl	[CH2-]C(=O)CC(=O)CCl	240.2
CC(=O)[CH]C(=O)CCl	CC(=O)[CH-]C(=O)CCl	303.6
CC(=O)CC(=O)[CH]Cl	CC(=O)CC(=O)[CH-]Cl	236.3